Conformers (computed, isolated molecules, atoms numbered as in the SMILES, hydrogens last, from a machine-learned potential, ±0.4 kJ/mol)

O=C1[C@@H](B(O)O)CC[C@H]1[C@H]1CO1:

conformer  shape                                                                                                      relative energy (kJ/mol)
1          C2-C3-B4-O5 -37°; C3-B4-O5-H14 5°; C3-B4-O6-H15 178°; C8-C9-C10-C11 -151°; hydrogen bond O5-H···O1 2.02 Å  0.00
2          C2-C3-B4-O5 151°; C3-B4-O5-H14 179°; C3-B4-O6-H15 3°; C8-C9-C10-C11 102°; hydrogen bond O6-H···O1 1.98 Å   8.15
3          C2-C3-B4-O5 46°; C3-B4-O5-H14 180°; C3-B4-O6-H15 -179°; C8-C9-C10-C11 -152°                                29.87

CC(C)(C)[C@@H](CO)c1ccc(NC(=O)[C@H]2CC[C@@H](F)C2)nc1:

conformer  shape                                                                                         relative energy (kJ/mol)
1          C1-C2-C5-C6 61°; C2-C5-C6-O7 -169°; C5-C6-O7-H35 -177°; C2-C5-C8-C9 100°; C10-C11-N12-C13 0°  0.00
2          C1-C2-C5-C6 -79°; C2-C5-C6-O7 58°; C5-C6-O7-H35 174°; C2-C5-C8-C9 -82°; C10-C11-N12-C13 -4°   1.08
3          C1-C2-C5-C6 58°; C2-C5-C6-O7 -179°; C5-C6-O7-H35 57°; C2-C5-C8-C9 96°; C10-C11-N12-C13 -5°    3.88
4          C1-C2-C5-C6 -79°; C2-C5-C6-O7 58°; C5-C6-O7-H35 175°; C2-C5-C8-C9 97°; C10-C11-N12-C13 -3°    4.44
5          C1-C2-C5-C6 -78°; C2-C5-C6-O7 59°; C5-C6-O7-H35 172°; C2-C5-C8-C9 99°; C10-C11-N12-C13 4°     6.19

CC(C)(C)[C@@H](CO)c1ccc(NC(=O)[C@H]2CC[C@H](F)C2)nc1:

conformer  shape                                                                                          relative energy (kJ/mol)
1          C1-C2-C5-C6 176°; C2-C5-C6-O7 -172°; C5-C6-O7-H35 -58°; C2-C5-C8-C9 100°; C10-C11-N12-C13 0°   0.00
2          C1-C2-C5-C6 163°; C2-C5-C6-O7 58°; C5-C6-O7-H35 173°; C2-C5-C8-C9 98°; C10-C11-N12-C13 -4°     4.97
3          C1-C2-C5-C6 174°; C2-C5-C6-O7 -173°; C5-C6-O7-H35 -180°; C2-C5-C8-C9 98°; C10-C11-N12-C13 -2°  5.42
4          C1-C2-C5-C6 166°; C2-C5-C6-O7 67°; C5-C6-O7-H35 83°; C2-C5-C8-C9 -70°; C10-C11-N12-C13 0°      6.67
5          C1-C2-C5-C6 171°; C2-C5-C6-O7 -83°; C5-C6-O7-H35 -177°; C2-C5-C8-C9 96°; C10-C11-N12-C13 -3°   7.78

CC(=O)[C@@H]1C[C@@](N)(Cl)N[C@H]([Si](C)(C)C)N1:

conformer  shape                                                                                                                                         relative energy (kJ/mol)
1          C1-C2-C4-C5 176°; C5-C6-N7-H22 176°; N9-C10-Si11-C12 164°; C2 on C4 equatorial; N7 on C6 equatorial; Cl8 on C6 axial; Si11 on C10 equatorial  0.00
2          C1-C2-C4-C5 -89°; C5-C6-N7-H22 177°; N9-C10-Si11-C12 56°; C2 on C4 equatorial; N7 on C6 equatorial; Cl8 on C6 axial; Si11 on C10 equatorial   3.69
3          C1-C2-C4-C5 -177°; C5-C6-N7-H22 60°; N9-C10-Si11-C12 165°; C2 on C4 equatorial; N7 on C6 equatorial; Cl8 on C6 axial; Si11 on C10 equatorial  4.59
4          C1-C2-C4-C5 172°; C5-C6-N7-H22 174°; N9-C10-Si11-C12 -70°; C2 on C4 equatorial; N7 on C6 equatorial; Cl8 on C6 axial; Si11 on C10 equatorial  6.19
5          C1-C2-C4-C5 -44°; C5-C6-N7-H22 54°; N9-C10-Si11-C12 -49°; C2 on C4 equatorial; N7 on C6 equatorial; Cl8 on C6 axial; Si11 on C10 equatorial   6.99

COP(=O)(OC)[C@@H]1C[C@@H](C#N)CO1:

conformer  shape                                                 relative energy (kJ/mol)
1          C1-O2-P3-O4 51°; O2-P3-O5-C6 161°; O2-P3-C7-C8 -79°   0.00
2          C1-O2-P3-O4 52°; O2-P3-O5-C6 162°; O2-P3-C7-C8 -74°   2.03
3          C1-O2-P3-O4 40°; O2-P3-O5-C6 -58°; O2-P3-C7-C8 -85°   10.80
4          C1-O2-P3-O4 -55°; O2-P3-O5-C6 -164°; O2-P3-C7-C8 66°  11.22
5          C1-O2-P3-O4 -29°; O2-P3-O5-C6 84°; O2-P3-C7-C8 62°    11.22

COP(=O)(OC)[C@@H]1C[C@H](C#N)CO1:

conformer  shape                                                  relative energy (kJ/mol)
1          C1-O2-P3-O4 34°; O2-P3-O5-C6 -78°; O2-P3-C7-C8 -180°   0.00
2          C1-O2-P3-O4 -28°; O2-P3-O5-C6 82°; O2-P3-C7-C8 62°     6.43
3          C1-O2-P3-O4 -47°; O2-P3-O5-C6 -160°; O2-P3-C7-C8 -57°  6.65
4          C1-O2-P3-O4 -34°; O2-P3-O5-C6 74°; O2-P3-C7-C8 172°    7.17